Conformers, computed (isolated molecules, atoms numbered as in the SMILES, hydrogens last, ±0.4 kJ/mol)

C[C@H](c1cccc2c1CCCS2)[C@@H]1CCCCCN(CO)C1:

conformer: shape | energy above the lowest (kJ/mol)
1: C1-C2-C3-C4 -24°; C1-C2-C13-C14 54°; C18-N19-C20-O21 -163°; N19-C20-O21-H49 53° | 0.00
2: C1-C2-C3-C4 -30°; C1-C2-C13-C14 52°; C18-N19-C20-O21 66°; N19-C20-O21-H49 -178° | 1.62
3: C1-C2-C3-C4 -28°; C1-C2-C13-C14 59°; C18-N19-C20-O21 161°; N19-C20-O21-H49 -50° | 3.56
4: C1-C2-C3-C4 -89°; C1-C2-C13-C14 -61°; C18-N19-C20-O21 -169°; N19-C20-O21-H49 -81° | 6.18
5: C1-C2-C3-C4 -61°; C1-C2-C13-C14 -68°; C18-N19-C20-O21 -158°; N19-C20-O21-H49 50° | 6.75

C[C@H](c1cccc2c1NCCCC2)[C@H]1CCNC1:

1: C1-C2-C3-C4 -98°; C1-C2-C14-C15 -177° | 0.00
2: C1-C2-C3-C4 -62°; C1-C2-C14-C15 -177° | 2.85
3: C1-C2-C3-C4 112°; C1-C2-C14-C15 -176° | 4.00
4: C1-C2-C3-C4 -25°; C1-C2-C14-C15 -54° | 5.70
5: C1-C2-C3-C4 -25°; C1-C2-C14-C15 -55° | 5.79

C[C@H](c1cccc2c1NCCCC2)[C@@H]1CCNC1:

1: C1-C2-C3-C4 -83°; C1-C2-C14-C15 -66° | 0.00
2: C1-C2-C3-C4 -51°; C1-C2-C14-C15 -60° | 2.41
3: C1-C2-C3-C4 -25°; C1-C2-C14-C15 52° | 4.76
4: C1-C2-C3-C4 -25°; C1-C2-C14-C15 56° | 5.11
5: C1-C2-C3-C4 -39°; C1-C2-C14-C15 -176° | 5.63

C[C@H](c1cccc2ccc3nnoc3c12)[C@H]1CNc2nn[nH]c2C1:

1: C1-C2-C3-C4 -58°; C1-C2-C16-C17 -177° | 0.00
2: C1-C2-C3-C4 -81°; C1-C2-C16-C17 -177° | 0.69
3: C1-C2-C3-C4 -26°; C1-C2-C16-C17 -60° | 1.30
4: C1-C2-C3-C4 -24°; C1-C2-C16-C17 -78° | 1.84
5: C1-C2-C3-C4 -45°; C1-C2-C16-C17 67° | 3.31

C[C@H](c1cccc2ccc3nnoc3c12)[C@@H]1CNc2nn[nH]c2C1:

1: C1-C2-C3-C4 -23°; C1-C2-C16-C17 50° | 0.00
2: C1-C2-C3-C4 -56°; C1-C2-C16-C17 -47° | 1.77
3: C1-C2-C3-C4 -56°; C1-C2-C16-C17 -57° | 1.92
4: C1-C2-C3-C4 -74°; C1-C2-C16-C17 -61° | 3.49
5: C1-C2-C3-C4 114°; C1-C2-C16-C17 -51° | 4.67

C[C@H](c1cccc2ccccc12)[C@H]1CCC[C@H]([N+](=O)[O-])C1:

1: C1-C2-C3-C4 -58°; C1-C2-C13-C14 -178°; C16-C17-N18-O19 31°; C2 on C13 equatorial; N18 on C17 axial | 0.00
2: C1-C2-C3-C4 -57°; C1-C2-C13-C14 -179°; C16-C17-N18-O19 20°; C2 on C13 equatorial; N18 on C17 axial | 0.10
3: C1-C2-C3-C4 -46°; C1-C2-C13-C14 64°; C16-C17-N18-O19 21°; C2 on C13 equatorial; N18 on C17 axial | 1.49
4: C1-C2-C3-C4 -66°; C1-C2-C13-C14 179°; C16-C17-N18-O19 -64°; C2 on C13 axial; N18 on C17 equatorial | 2.64
5: C1-C2-C3-C4 116°; C1-C2-C13-C14 -175°; C16-C17-N18-O19 -140°; C2 on C13 equatorial; N18 on C17 axial | 3.16